Reaction energies, computed (isolated molecules, 298.15 K, ±0.8 kcal/mol):

{"reaction": "CC(=O)Oc1cc2ccc(O)cc2o1 + ClCl (chlorine) → CC(=O)Oc1cc2cc(Cl)c(O)cc2o1 + Cl (hydrogen chloride)", "heat_of_reaction_kcal_per_mol": -30.3}
{"reaction": "CC(=O)Oc1cc2ccc(O)cc2o1 + O[N+](=O)[O-] (nitric acid) → CC(=O)Oc1cc2ccc(O)c([N+](=O)[O-])c2o1 + O (water)", "heat_of_reaction_kcal_per_mol": -29.4}
{"reaction": "CC(=O)Oc1cc2ccc(O)cc2o1 + O (water) → CC(=O)O (acetic acid) + Oc1ccc2cc(O)oc2c1", "heat_of_reaction_kcal_per_mol": -3.1}
{"reaction": "CC(=O)Oc1cc2ccc(O)cc2o1 + ClCl (chlorine) → CC(=O)Oc1cc2ccc(O)c(Cl)c2o1 + Cl (hydrogen chloride)", "heat_of_reaction_kcal_per_mol": -28.6}
{"reaction": "CC(=O)Oc1cc2ccc(O)cc2o1 + C (methane) → CC (ethane) + O=COc1cc2ccc(O)cc2o1", "heat_of_reaction_kcal_per_mol": 10.6}
{"reaction": "CC(=O)Oc1cc2ccc(O)cc2o1 + ClCl (chlorine) → O=C(CCl)Oc1cc2ccc(O)cc2o1 + Cl (hydrogen chloride)", "heat_of_reaction_kcal_per_mol": -22.2}
{"reaction": "CC(=O)Oc1cc2ccc(O)cc2o1 + O[N+](=O)[O-] (nitric acid) → CC(=O)Oc1cc2c([N+](=O)[O-])cc(O)cc2o1 + O (water)", "heat_of_reaction_kcal_per_mol": -30.0}